Computed forces (±0.009 eV/Å), one bond to hydrogen stretched or pressed. Atoms in the order of the SMILES, hydrogens last

molecule	bond	relaxed length (Å)	length (Å)	force on H, away from its neighbour (eV/Å)	energy above the relaxed shape (eV)
Cc1ccc(CN(C)C(=O)CCCl)cc1	C8–H24	1.090	0.960	6.281	0.358